Calculated acidities of CCc1cc(C(C)=O)cc(C(F)(F)F)n1 (gas phase, 298.15 K, ±0.6 kcal/mol)

ion formed	atom	deprotonation enthalpy (kcal/mol)
[CH2-]C(=O)c1cc(CC)nc(C(F)(F)F)c1	C	349.4